One bond to hydrogen stretched or pressed, calculated positions (Å) and forces (kcal/mol/Å, ±0.2). Atoms in the order of the SMILES, hydrogens last

| molecule | bond | relaxed length (Å) | length (Å) | force on H, away from its neighbour (kcal/mol/Å) | energy above the relaxed shape (kcal/mol) |
| --- | --- | --- | --- | --- | --- |
| NC(=O)CC(=O)C[C@@H](O)[C@H]1CO1 | C4–H15 | 1.089 | 1.002 | 86.3 | 3.5 |
| C=C/C=C(/O)CCC#N | C6–H15 | 1.086 | 1.303 | -93.8 | 12.4 |

NC(=O)CC(=O)C[C@@H](O)[C@H]1CO1

23
positions, forces
N -0.307 -2.845 -0.051 -0.8 -0.1 -0.2
C -0.448 -1.896 0.909 1.3 -0.8 -2.3
O -1.525 -1.462 1.267 -0.3 0.4 0.9
C 0.857 -1.410 1.525 13.2 -9.3 -80.0
C 1.234 -0.072 0.920 0.3 -0.8 -1.8
O 2.229 0.034 0.232 0.4 0.6 -0.3
C 0.339 1.114 1.209 -0.1 -0.1 0.6
C -0.104 1.835 -0.070 -0.4 0.5 0.0
O 0.989 2.314 -0.812 -0.3 0.3 0.0
C -1.018 0.952 -0.890 0.5 -0.1 -0.1
C -0.982 0.970 -2.346 -0.3 0.0 -0.5
O -0.374 -0.107 -1.611 -0.3 0.1 0.3
H -1.117 -3.001 -0.626 0.0 -0.1 0.0
H 0.585 -2.940 -0.502 0.3 0.1 -0.1
H 0.691 -1.295 2.506 -14.3 10.0 84.5
H 1.675 -2.105 1.357 -0.1 0.0 -1.2
H 0.922 1.812 1.813 0.1 0.1 0.1
H -0.534 0.797 1.777 0.0 -0.1 0.0
H -0.688 2.709 0.228 0.2 -0.3 -0.1
H 1.666 1.625 -0.795 0.4 -0.3 0.0
H -1.930 0.644 -0.389 0.0 -0.1 0.0
H -0.278 1.629 -2.834 0.0 -0.2 0.1
H -1.867 0.689 -2.901 0.2 0.1 0.1

C=C/C=C(/O)CCC#N

18
positions, forces
C -3.150 0.975 -0.390 0.5 1.1 -0.6
C -1.947 0.513 -0.026 -0.9 0.7 -0.1
C -0.715 1.252 -0.221 -0.9 -0.2 -0.6
C 0.517 0.828 0.101 -4.8 -2.0 0.9
O 1.640 1.574 -0.131 1.2 -1.1 0.7
C 0.889 -0.477 0.721 -64.3 -40.3 23.1
C 1.685 -1.339 -0.269 -3.8 -1.6 1.2
C 2.113 -2.596 0.341 0.7 -2.4 1.3
N 2.435 -3.584 0.850 -0.6 2.0 -1.1
H -3.261 1.944 -0.859 -0.1 -0.4 0.2
H -4.045 0.394 -0.228 -0.3 -0.3 0.1
H -1.886 -0.463 0.438 -0.4 0.3 -0.4
H -0.811 2.235 -0.676 0.1 -0.2 0.2
H 1.388 2.403 -0.546 -0.4 0.1 -0.1
H -0.173 -1.121 1.114 77.4 45.6 -27.0
H 1.505 -0.283 1.598 -3.3 -2.2 1.8
H 2.565 -0.797 -0.610 -0.2 0.7 0.6
H 1.075 -1.566 -1.144 0.2 0.0 -0.2